Binding of pairs of molecules (computed, isolated molecules, best geometry found, against the relaxed molecules far apart, machine-learned potential, ±0.1 kcal/mol)

pair                                 interaction energy (kcal/mol)
CC(C)C1CC1 with acetonitrile (CC#N)  -3.2